**Enthalpies of homolysis, calculated (gas phase, 298.15 K, ±0.02 eV)**

**CC#CCC(=O)OC(C)C[SiH3]**

bond	radicals formed	enthalpy of homolysis (eV)
C-C	[CH3] + [C]#CCC(=O)OC(C)C[SiH3]	5.488
C-C	[C]#CC + [CH2]C(=O)OC(C)C[SiH3]	5.153
C-C	[CH2]C#CC + CC(C[SiH3])O[C]=O	3.452
C-O	CC#CC[C]=O + CC([O])C[SiH3]	4.389
C-O	CC#CCC([O])=O + C[CH]C[SiH3]	3.865
C-C	CC#CCC(=O)O[CH]C[SiH3] + [CH3]	3.861
C-C	CC#CCC(=O)O[CH]C + [CH2][SiH3]	3.770
C-Si	[CH2]C(C)OC(=O)CC#CC + [SiH3]	3.788
C-H	[CH2]C#CCC(=O)OC(C)C[SiH3] + [H]	3.954
C-H	CC#C[CH]C(=O)OC(C)C[SiH3] + [H]	3.677
C-H	CC#CCC(=O)O[C](C)C[SiH3] + [H]	4.245
C-H	[CH2]C(C[SiH3])OC(=O)CC#CC + [H]	4.461
C-H	CC#CCC(=O)OC(C)[CH][SiH3] + [H]	4.234
Si-H	CC#CCC(=O)OC(C)C[SiH2] + [H]	4.022

**CN(C)c1cccc(C=CCCN)c1**

bond	radicals formed	enthalpy of homolysis (eV)
C-N	[CH3] + C[N]c1cccc(C=CCCN)c1	3.020
C-N	C[N]C + NCCC=Cc1c[c]ccc1	4.090
C-C	CN(C)c1c[c]ccc1 + [CH]=CCCN	5.048
C-C	[CH]=Cc1cccc(N(C)C)c1 + [CH2]CN	4.411
C-C	[CH2]C=Cc1cccc(N(C)C)c1 + [CH2]N	2.781
C-N	[CH2]CC=Cc1cccc(N(C)C)c1 + [NH2]	3.753
C-H	[CH2]N(C)c1cccc(C=CCCN)c1 + [H]	3.907
C-H	CN(C)c1[c]ccc(C=CCCN)c1 + [H]	4.838
C-H	CN(C)c1c[c]cc(C=CCCN)c1 + [H]	4.859
C-H	CN(C)c1cc[c]c(C=CCCN)c1 + [H]	4.902
C-H	CN(C)c1cccc([C]=CCCN)c1 + [H]	4.518
C-H	CN(C)c1cccc(C=[C]CCN)c1 + [H]	4.674
C-H	CN(C)c1cccc(C=C[CH]CN)c1 + [H]	3.579
C-H	CN(C)c1cccc(C=CC[CH]N)c1 + [H]	3.973
N-H	CN(C)c1cccc(C=CCC[NH])c1 + [H]	4.348
C-H	CN(C)c1[c]c(C=CCCN)ccc1 + [H]	4.802